# Reaction enthalpies from bond strengths, calculated (isolated molecules, 298.15 K, bond dissociation enthalpies in kcal/mol, machine-learned potential, ±0.6 kcal/mol)

C=CCOC(=O)NCS + Cl → C=CCOC(=O)NC(S)Cl + [H][H]: ΔH 17.2 kcal/mol
  broken: C-H in C=CCOC(=O)NCS 92.4, Cl-H in Cl 103.0
  formed: C-Cl in C=CCOC(=O)NC(S)Cl 74.1, H-H in [H][H] 104.1

CC(=O)CNC(=O)OCC(C)(C)C + BrBr → CC(C)(C)COC(=O)NCBr + CC(=O)Br: ΔH -10.3 kcal/mol
  broken: C-C in CC(=O)CNC(=O)OCC(C)(C)C 78.4, Br-Br in BrBr 46.0
  formed: C-Br in CC(C)(C)COC(=O)NCBr 65.4, C-Br in CC(=O)Br 69.3